**Conformers, computed (gas phase, atoms numbered as in the SMILES, hydrogens last, ±0.004 eV)**

O=C(C[C@H]1CC[C@@H](C(F)F)S1)c1nnsn1

{"conformer": "1", "shape": "O1-C2-C3-C4 5°; C2-C3-C4-C5 69°; C6-C7-C8-F9 -180°; O1-C2-C12-N13 179°", "relative_energy_ev": 0.000}
{"conformer": "2", "shape": "O1-C2-C3-C4 2°; C2-C3-C4-C5 74°; C6-C7-C8-F9 -179°; O1-C2-C12-N13 0°", "relative_energy_ev": 0.020}
{"conformer": "3", "shape": "O1-C2-C3-C4 -100°; C2-C3-C4-C5 68°; C6-C7-C8-F9 -179°; O1-C2-C12-N13 180°", "relative_energy_ev": 0.027}
{"conformer": "4", "shape": "O1-C2-C3-C4 -102°; C2-C3-C4-C5 61°; C6-C7-C8-F9 -180°; O1-C2-C12-N13 -179°", "relative_energy_ev": 0.035}
{"conformer": "5", "shape": "O1-C2-C3-C4 6°; C2-C3-C4-C5 69°; C6-C7-C8-F9 59°; O1-C2-C12-N13 179°", "relative_energy_ev": 0.042}

CC(=O)O[C@](N)(O)Cc1ccc(C#N)cc1

{"conformer": "1", "shape": "C1-C2-O4-C5 178°; C2-O4-C5-N6 168°; O4-C5-N6-H20 -68°; O4-C5-O7-H22 -58°; O4-C5-C8-C9 -57°; hydrogen bond O7-H···O3 1.95 Å", "relative_energy_ev": 0.000}
{"conformer": "2", "shape": "C1-C2-O4-C5 -179°; C2-O4-C5-N6 67°; O4-C5-N6-H20 -64°; O4-C5-O7-H22 65°; O4-C5-C8-C9 -68°; hydrogen bond O7-H···O3 2.03 Å", "relative_energy_ev": 0.006}
{"conformer": "3", "shape": "C1-C2-O4-C5 176°; C2-O4-C5-N6 176°; O4-C5-N6-H20 -57°; O4-C5-O7-H22 -63°; O4-C5-C8-C9 -38°; hydrogen bond O7-H···O3 2.03 Å", "relative_energy_ev": 0.036}
{"conformer": "4", "shape": "C1-C2-O4-C5 179°; C2-O4-C5-N6 170°; O4-C5-N6-H20 -66°; O4-C5-O7-H22 -58°; O4-C5-C8-C9 -170°; hydrogen bond O7-H···O3 1.94 Å", "relative_energy_ev": 0.049}
{"conformer": "5", "shape": "C1-C2-O4-C5 -179°; C2-O4-C5-N6 -59°; O4-C5-N6-H20 59°; O4-C5-O7-H22 -49°; O4-C5-C8-C9 51°; hydrogen bond N6-H···O3 2.27 Å", "relative_energy_ev": 0.073}